**Deprotonation enthalpy by substituent (computed, isolated molecules, 298.15 K, from a machine-learned potential, ±0.6 kcal/mol)**

substituent	molecule	product	deprotonation enthalpy (kcal/mol)
4-chlorophenyl	O=C(O)NC(=S)Nc1ccc(Cl)cc1	O=C(O)NC(=S)[N-]c1ccc(Cl)cc1	325.0
H	NC(=S)NC(=O)O	[NH-]C(=S)NC(=O)O	325.4
methylthio	CSNC(=S)NC(=O)O	CS[N-]C(=S)NC(=O)O	327.2
phenyl	O=C(O)NC(=S)Nc1ccccc1	O=C(O)NC(=S)[N-]c1ccccc1	327.9
aminomethyl	NCNC(=S)NC(=O)O	NC[N-]C(=S)NC(=O)O	328.8
oxiranyl	O=C(O)NC(=S)NC1CO1	O=C(O)NC(=S)[N-]C1CO1	330.5